Weakest bonds of unstable molecules (computed, isolated molecules, 298.15 K, machine-learned potential, ±2 kJ/mol)

molecule: weakest bond; bond dissociation enthalpy (kJ/mol)
O=[N+]([O-])N1CCC(O)CC1: N-N; 205.6